Molecules relaxed and distorted, computed positions (Å). Atoms in the order of the SMILES, hydrogens last

# COC(=O)/C=C\c1cccc(C(N)=O)c1

0.440 eV higher:
atom x y z
C1 3.806 1.609 -1.606
O2 3.602 0.521 -0.686
C3 2.317 0.292 -0.419
O4 1.425 0.861 -0.945
C5 2.219 -0.883 0.504
C6 1.140 -1.519 0.994
C7 -0.322 -1.326 0.839
C8 -1.143 -2.398 0.959
C9 -2.507 -2.255 0.801
C10 -3.060 -1.026 0.535
C11 -2.243 0.088 0.351
C12 -2.818 1.445 0.051
N13 -2.019 2.353 -0.513
O14 -4.025 1.614 0.253
C15 -0.874 -0.047 0.568
H16 4.879 1.699 -1.704
H17 3.362 2.475 -1.277
H18 3.358 1.313 -2.539
H19 3.221 -1.266 0.773
H20 1.374 -2.380 1.607
H21 -0.760 -3.354 1.197
H22 -3.188 -3.129 0.940
H23 -4.165 -0.873 0.393
H24 -2.416 3.174 -0.806
H25 -1.118 2.090 -0.830
H26 -0.234 0.822 0.517

Relaxed:
atom x y z
C1 3.826 1.590 -1.605
O2 3.604 0.525 -0.677
C3 2.308 0.257 -0.433
O4 1.409 0.873 -0.959
C5 2.225 -0.873 0.515
C6 1.143 -1.516 0.995
C7 -0.295 -1.292 0.824
C8 -1.148 -2.391 0.971
C9 -2.523 -2.252 0.818
C10 -3.067 -1.008 0.525
C11 -2.229 0.098 0.393
C12 -2.847 1.416 0.047
N13 -1.998 2.342 -0.480
O14 -4.028 1.641 0.232
C15 -0.857 -0.042 0.561
H16 4.902 1.687 -1.682
H17 3.381 2.511 -1.237
H18 3.391 1.346 -2.572
H19 3.195 -1.258 0.800
H20 1.373 -2.383 1.605
H21 -0.727 -3.361 1.202
H22 -3.167 -3.112 0.928
H23 -4.131 -0.870 0.403
H24 -2.419 3.187 -0.821
H25 -1.108 2.070 -0.857
H26 -0.212 0.817 0.505

# Nc1ccc(/C=C/[C@H]2C[C@@H]2Br)cc1

Relaxed:
atom x y z
N1 -4.433 0.537 -1.970
C2 -3.191 0.312 -1.376
C3 -2.935 -0.866 -0.674
C4 -1.715 -1.052 -0.041
C5 -0.713 -0.080 -0.074
C6 0.548 -0.324 0.628
C7 1.503 0.578 0.889
C8 2.780 0.285 1.575
C9 3.319 -1.118 1.709
C10 3.958 -0.160 0.757
Br11 5.695 0.530 1.150
C12 -0.980 1.095 -0.788
C13 -2.193 1.291 -1.423
H14 -4.413 1.181 -2.742
H15 -4.939 -0.301 -2.204
H16 -3.694 -1.635 -0.623
H17 -1.534 -1.975 0.496
H18 0.690 -1.340 0.981
H19 1.365 1.612 0.587
H20 3.036 0.952 2.388
H21 3.860 -1.347 2.613
H22 2.763 -1.937 1.280
H23 3.821 -0.304 -0.303
H24 -0.223 1.864 -0.862
H25 -2.375 2.208 -1.969

0.592 eV higher:
atom x y z
N1 -4.407 0.566 -1.942
C2 -3.204 0.292 -1.358
C3 -2.918 -0.853 -0.672
C4 -1.711 -1.088 -0.026
C5 -0.706 -0.067 -0.076
C6 0.545 -0.306 0.636
C7 1.503 0.577 0.911
C8 2.801 0.287 1.575
C9 3.287 -1.114 1.685
C10 3.933 -0.144 0.771
Br11 5.685 0.517 1.149
C12 -1.008 1.091 -0.781
C13 -2.170 1.309 -1.440
H14 -4.424 1.162 -2.726
H15 -4.981 -0.297 -2.235
H16 -3.722 -1.642 -0.642
H17 -1.548 -1.971 0.464
H18 0.706 -1.326 0.954
H19 1.366 1.626 0.579
H20 3.074 0.971 2.360
H21 3.809 -1.361 2.592
H22 2.768 -1.919 1.306
H23 3.791 -0.327 -0.298
H24 -0.219 1.900 -0.834
H25 -2.373 2.221 -1.973

# CC(=O)[C@@H]1CC[C@@H]([S@](C)=O)CC1

Relaxed:
atom x y z
C1 3.245 -0.929 2.146
C2 2.730 -0.672 0.754
O3 3.416 -0.863 -0.227
C4 1.299 -0.181 0.641
C5 0.352 -1.386 0.660
C6 -1.100 -0.932 0.571
C7 -1.342 -0.078 -0.673
S8 -3.086 0.444 -0.587
C9 -3.186 1.315 -2.155
O10 -3.178 1.476 0.477
C11 -0.379 1.098 -0.737
C12 1.071 0.634 -0.624
H13 2.516 -1.485 2.734
H14 3.397 0.028 2.647
H15 4.186 -1.468 2.105
H16 1.077 0.433 1.521
H17 0.495 -1.978 1.566
H18 0.596 -2.032 -0.189
H19 -1.351 -0.334 1.451
H20 -1.768 -1.795 0.564
H21 -1.269 -0.700 -1.572
H22 -2.544 2.191 -2.123
H23 -2.906 0.644 -2.966
H24 -4.223 1.622 -2.269
H25 -0.625 1.784 0.078
H26 -0.506 1.646 -1.671
H27 1.738 1.496 -0.640
H28 1.341 0.018 -1.485

9.270 eV higher:
atom x y z
C1 3.272 -0.786 2.204
C2 2.767 -0.649 0.685
O3 3.344 -0.881 -0.212
C4 1.289 -0.175 0.623
C5 0.245 -1.498 0.611
C6 -1.223 -0.825 0.445
C7 -1.315 -0.098 -0.620
S8 -3.166 0.388 -0.528
C9 -3.076 1.365 -2.160
O10 -3.082 1.556 0.599
C11 -0.238 0.988 -0.694
C12 1.102 0.708 -0.623
H13 2.384 -1.535 2.687
H14 3.387 -0.010 2.660
H15 4.070 -1.498 2.139
H16 0.861 0.324 1.465
H17 0.488 -2.025 1.615
H18 0.628 -1.956 -0.134
H19 -1.437 -0.407 1.322
H20 -1.728 -1.797 0.606
H21 -1.220 -0.637 -1.645
H22 -2.664 2.059 -2.057
H23 -2.894 0.540 -2.917
H24 -4.145 1.649 -2.314
H25 -0.569 1.674 0.162
H26 -0.495 1.598 -1.737
H27 1.701 1.538 -0.760
H28 1.158 -0.002 -1.457